Computed isomers of C7H8F3NO3 (gas phase, 298.15 K, from a machine-learned potential, ±0.2 kcal/mol)

{"isomer": "CC(=O)N/C(O)=C/C(=O)CC(F)(F)F", "enthalpy_above_the_lowest_of_these_kcal_per_mol": 1.7}
{"isomer": "CC(=O)N/C(O)=C\\C(=O)CC(F)(F)F", "enthalpy_above_the_lowest_of_these_kcal_per_mol": 0.0}